Electron affinities of radicals (calculated, gas phase, 298.15 K, from a machine-learned potential, ±1.9 kJ/mol):

radical: anion, electron affinity (kJ/mol)
- COc1nc([O])co1: COc1nc([O-])co1, 182.4